# Calculated proton affinities (isolated molecules, 298.15 K, from a machine-learned potential, ±0.5 kcal/mol)

## CC(=O)Nc1ccc(O)[nH]1

ion formed                 atom  proton affinity (kcal/mol)
CC(=[OH+])Nc1ccc(O)[nH]1   O     212.4
CC(=O)Nc1ccc([OH2+])[nH]1  O     179.0

## CC(=O)Nc1ccc(S(C)(=O)=O)[nH]1

ion formed                         atom  proton affinity (kcal/mol)
CC(=O)Nc1ccc(S(C)(=O)=[OH+])[nH]1  O     204.1
CC(=[OH+])Nc1ccc(S(C)(=O)=O)[nH]1  O     203.3

## CC(=O)Nc1ccc([N+](=O)[O-])[nH]1

ion formed                           atom  proton affinity (kcal/mol)
CC(=[OH+])Nc1ccc([N+](=O)[O-])[nH]1  O     198.8